## Computed reaction enthalpies from bond strengths (gas phase, 298.15 K, bond dissociation enthalpies in kJ/mol, ±3 kJ/mol)

CS(=O)(=O)c1cccc(NC(=O)CO)c1 + O (water) → O=C(O)CO + CS(=O)(=O)c1cccc(N)c1; broken C-N in CS(=O)(=O)c1cccc(NC(=O)CO)c1 363, O-H in O (water) 496; formed C-O in O=C(O)CO 463, N-H in CS(=O)(=O)c1cccc(N)c1 389; ΔH 859 - 852 = 7 kJ/mol

CSCC(=O)Nc1cccc(-c2ccccc2)c1 + Cl (hydrogen chloride) → CSCC(=O)Nc1cccc(-c2ccccc2)c1Cl + [H][H] (hydrogen); broken C-H in CSCC(=O)Nc1cccc(-c2ccccc2)c1 472, Cl-H in Cl (hydrogen chloride) 431; formed C-Cl in CSCC(=O)Nc1cccc(-c2ccccc2)c1Cl 400, H-H in [H][H] (hydrogen) 435; ΔH 903 - 835 = 68 kJ/mol

CSCC(=O)Nc1cccc(C#N)c1 + N (ammonia) → CN (methylamine) + N#Cc1cccc(NC(=O)CS)c1; broken C-S in CSCC(=O)Nc1cccc(C#N)c1 314, N-H in N (ammonia) 449; formed C-N in CN (methylamine) 352, S-H in N#Cc1cccc(NC(=O)CS)c1 364; ΔH 763 - 716 = 47 kJ/mol

CSCC(=O)Nc1cccc(C(=O)O)c1 + N (ammonia) → NCC(=O)Nc1cccc(C(=O)O)c1 + CS (methanethiol); broken C-S in CSCC(=O)Nc1cccc(C(=O)O)c1 297, N-H in N (ammonia) 449; formed C-N in NCC(=O)Nc1cccc(C(=O)O)c1 354, S-H in CS (methanethiol) 360; ΔH 746 - 714 = 32 kJ/mol

CSCC(=O)Nc1cccc(N)c1 + ClCl (chlorine) → Nc1cccc(NC(=O)CSCCl)c1 + Cl (hydrogen chloride); broken C-H in CSCC(=O)Nc1cccc(N)c1 398, Cl-Cl in ClCl (chlorine) 242; formed C-Cl in Nc1cccc(NC(=O)CSCCl)c1 316, H-Cl in Cl (hydrogen chloride) 431; ΔH 640 - 747 = -107 kJ/mol

CSCC(=O)Nc1cccc(NC(C)=O)c1 + N (ammonia) → CC(=O)Nc1cccc(N)c1 + CSCC(N)=O; broken C-N in CSCC(=O)Nc1cccc(NC(C)=O)c1 473, N-H in N (ammonia) 449; formed C-N in CC(=O)Nc1cccc(N)c1 438, N-H in CSCC(N)=O 474; ΔH 922 - 912 = 10 kJ/mol